Conformers, calculated (gas phase, atoms numbered as in the SMILES, hydrogens last, machine-learned potential, ±0.4 kJ/mol):

C#C[C@H](N)CCOC:

| conformer | shape | relative energy (kJ/mol) |
| --- | --- | --- |
| 1 | C2-C3-N4-H11 -68°; C2-C3-C5-C6 50°; C3-C5-C6-O7 61°; C5-C6-O7-C8 -178°; hydrogen bond N4-H···O7 2.17 Å | 0.00 |
| 2 | C2-C3-N4-H11 -62°; C2-C3-C5-C6 56°; C3-C5-C6-O7 60°; C5-C6-O7-C8 72°; hydrogen bond N4-H···O7 2.21 Å | 2.82 |
| 3 | C2-C3-N4-H11 53°; C2-C3-C5-C6 -65°; C3-C5-C6-O7 -64°; C5-C6-O7-C8 179° | 4.29 |
| 4 | C2-C3-N4-H11 -59°; C2-C3-C5-C6 -174°; C3-C5-C6-O7 175°; C5-C6-O7-C8 178° | 4.48 |
| 5 | C2-C3-N4-H11 -58°; C2-C3-C5-C6 -63°; C3-C5-C6-O7 -57°; C5-C6-O7-C8 -73° | 5.16 |

C=C/C=C(/C(=O)OC(C)=O)c1ccco1:

| conformer | shape | relative energy (kJ/mol) |
| --- | --- | --- |
| 1 | C1-C2-C3-C4 -180°; C3-C4-C5-O6 168°; C4-C5-O7-C8 142°; C5-O7-C8-C9 156°; C3-C4-C11-C12 -162° | 0.00 |
| 2 | C1-C2-C3-C4 -179°; C3-C4-C5-O6 177°; C4-C5-O7-C8 166°; C5-O7-C8-C9 -39°; C3-C4-C11-C12 -167° | 0.31 |
| 3 | C1-C2-C3-C4 177°; C3-C4-C5-O6 -12°; C4-C5-O7-C8 -154°; C5-O7-C8-C9 -153°; C3-C4-C11-C12 -52° | 5.33 |
| 4 | C1-C2-C3-C4 -180°; C3-C4-C5-O6 5°; C4-C5-O7-C8 -169°; C5-O7-C8-C9 43°; C3-C4-C11-C12 -154° | 5.45 |

C=C/C=C(\C(=O)OC(C)=O)c1ccco1:

| conformer | shape | relative energy (kJ/mol) |
| --- | --- | --- |
| 1 | C1-C2-C3-C4 179°; C3-C4-C5-O6 31°; C4-C5-O7-C8 173°; C5-O7-C8-C9 -45°; C3-C4-C11-C12 -176° | 0.00 |
| 2 | C1-C2-C3-C4 177°; C3-C4-C5-O6 137°; C4-C5-O7-C8 -59°; C5-O7-C8-C9 170°; C3-C4-C11-C12 -179° | 0.07 |
| 3 | C1-C2-C3-C4 -180°; C3-C4-C5-O6 -38°; C4-C5-O7-C8 162°; C5-O7-C8-C9 -44°; C3-C4-C11-C12 -32° | 4.87 |